**Conformers, computed (isolated molecules, atoms numbered as in the SMILES, hydrogens last, machine-learned potential, ±0.004 eV)**

Nc1ccc(C(O)(O)C[C@H]2CO2)cc1:

conformer	shape	relative energy (eV)
1	H15-N1-C2-C3 -27°; C4-C5-C6-O7 -39°; C5-C6-O7-H19 -62°; C5-C6-O8-H20 -161°; C5-C6-C9-C10 -174°; hydrogen bond O8-H···O12 1.98 Å	0.000
2	H15-N1-C2-C3 -27°; C4-C5-C6-O7 162°; C5-C6-O7-H19 165°; C5-C6-O8-H20 59°; C5-C6-C9-C10 -176°; hydrogen bond O7-H···O12 1.87 Å	0.018
3	H15-N1-C2-C3 27°; C4-C5-C6-O7 -21°; C5-C6-O7-H19 145°; C5-C6-O8-H20 60°; C5-C6-C9-C10 -71°; hydrogen bond O7-H···O12 2.23 Å	0.070
4	H15-N1-C2-C3 -27°; C4-C5-C6-O7 155°; C5-C6-O7-H19 -57°; C5-C6-O8-H20 -177°; C5-C6-C9-C10 -61°	0.092
5	H15-N1-C2-C3 157°; C4-C5-C6-O7 151°; C5-C6-O7-H19 177°; C5-C6-O8-H20 56°; C5-C6-C9-C10 57°	0.121

Nc1ccc(C(O)(O)COC(F)(F)F)cc1:

conformer	shape	relative energy (eV)
1	H17-N1-C2-C3 -26°; C4-C5-C6-O7 158°; C5-C6-O7-H21 172°; C5-C6-O8-H22 62°; C5-C6-C9-O10 -173°	0.000
2	H17-N1-C2-C3 26°; C4-C5-C6-O7 -31°; C5-C6-O7-H21 167°; C5-C6-O8-H22 -167°; C5-C6-C9-O10 180°	0.063
3	H17-N1-C2-C3 -157°; C4-C5-C6-O7 -38°; C5-C6-O7-H21 -44°; C5-C6-O8-H22 168°; C5-C6-C9-O10 -59°	0.081
4	H17-N1-C2-C3 26°; C4-C5-C6-O7 -22°; C5-C6-O7-H21 -169°; C5-C6-O8-H22 45°; C5-C6-C9-O10 61°	0.091

Nc1ccc(C(O)(O)Cc2ccccc2)cc1:

conformer	shape	relative energy (eV)
1	H18-N1-C2-C3 -156°; C4-C5-C6-O7 24°; C5-C6-O7-H22 -172°; C5-C6-O8-H23 -60°; C5-C6-C9-C10 173°	0.000
2	H18-N1-C2-C3 -27°; C4-C5-C6-O7 -158°; C5-C6-O7-H22 -172°; C5-C6-O8-H23 -60°; C5-C6-C9-C10 172°	0.000
3	H18-N1-C2-C3 156°; C4-C5-C6-O7 -155°; C5-C6-O7-H22 179°; C5-C6-O8-H23 -51°; C5-C6-C9-C10 -57°	0.025
4	H18-N1-C2-C3 -156°; C4-C5-C6-O7 -149°; C5-C6-O7-H22 52°; C5-C6-O8-H23 -179°; C5-C6-C9-C10 57°	0.026
5	H18-N1-C2-C3 157°; C4-C5-C6-O7 -161°; C5-C6-O7-H22 -179°; C5-C6-O8-H23 -55°; C5-C6-C9-C10 61°	0.038

Nc1ccc(CC(O)(O)C(F)(F)F)cc1:

conformer	shape	relative energy (eV)
1	H16-N1-C2-C3 -26°; C4-C5-C6-C7 -98°; C5-C6-C7-O8 51°; C6-C7-O8-H22 -43°; C6-C7-O9-H23 171°	0.000
2	H16-N1-C2-C3 156°; C4-C5-C6-C7 -84°; C5-C6-C7-O8 53°; C6-C7-O8-H22 -51°; C6-C7-O9-H23 -176°	0.093
3	H16-N1-C2-C3 -25°; C4-C5-C6-C7 -89°; C5-C6-C7-O8 -64°; C6-C7-O8-H22 49°; C6-C7-O9-H23 -48°	0.133
4	H16-N1-C2-C3 157°; C4-C5-C6-C7 -75°; C5-C6-C7-O8 -174°; C6-C7-O8-H22 179°; C6-C7-O9-H23 63°	0.161
5	H16-N1-C2-C3 -156°; C4-C5-C6-C7 90°; C5-C6-C7-O8 -62°; C6-C7-O8-H22 -176°; C6-C7-O9-H23 175°	0.179

Nc1ccc(CC(O)(O)C2CCC2)cc1:

conformer	shape	relative energy (eV)
1	H16-N1-C2-C3 -156°; C4-C5-C6-C7 -80°; C5-C6-C7-O8 -52°; C6-C7-O8-H22 49°; C6-C7-O9-H23 -175°	0.000
2	H16-N1-C2-C3 28°; C4-C5-C6-C7 -80°; C5-C6-C7-O8 -50°; C6-C7-O8-H22 49°; C6-C7-O9-H23 -177°	0.038
3	H16-N1-C2-C3 28°; C4-C5-C6-C7 -73°; C5-C6-C7-O8 -172°; C6-C7-O8-H22 -60°; C6-C7-O9-H23 -174°	0.050
4	H16-N1-C2-C3 -157°; C4-C5-C6-C7 -87°; C5-C6-C7-O8 62°; C6-C7-O8-H22 -55°; C6-C7-O9-H23 49°	0.061
5	H16-N1-C2-C3 -27°; C4-C5-C6-C7 -96°; C5-C6-C7-O8 -70°; C6-C7-O8-H22 172°; C6-C7-O9-H23 -48°	0.072

Nc1ccc(CC(O)(O)CC(=O)O)cc1:

conformer	shape	relative energy (eV)
1	H16-N1-C2-C3 -27°; C4-C5-C6-C7 97°; C5-C6-C7-O8 -55°; C6-C7-O8-H22 57°; C6-C7-O9-H23 172°; hydrogen bond O9-H···O12 1.96 Å	0.000
2	H16-N1-C2-C3 -27°; C4-C5-C6-C7 -108°; C5-C6-C7-O8 170°; C6-C7-O8-H22 74°; C6-C7-O9-H23 168°; hydrogen bond O9-H···O12 1.92 Å	0.016
3	H16-N1-C2-C3 -27°; C4-C5-C6-C7 -74°; C5-C6-C7-O8 -175°; C6-C7-O8-H22 169°; C6-C7-O9-H23 76°; hydrogen bond O8-H···O12 1.92 Å	0.049
4	H16-N1-C2-C3 156°; C4-C5-C6-C7 -106°; C5-C6-C7-O8 -66°; C6-C7-O8-H22 -75°; C6-C7-O9-H23 -169°; hydrogen bond O9-H···O12 1.92 Å	0.049
5	H16-N1-C2-C3 -27°; C4-C5-C6-C7 -106°; C5-C6-C7-O8 172°; C6-C7-O8-H22 -66°; C6-C7-O9-H23 -77°; hydrogen bond O8-H···O12 2.08 Å	0.117